# Bonds broken and formed, calculated (gas phase, 298.15 K, bond dissociation enthalpies in kcal/mol, ±0.5 kcal/mol)

O=COCC[SiH3] + OO -> O + O=C(O)OCC[SiH3]; broken H-C in O=COCC[SiH3] 98.9, O-O in OO 50.1; formed H-O in O 118.6, C-O in O=C(O)OCC[SiH3] 111.7; ΔH 149.0 - 230.3 = -81.3 kcal/mol

C=CS(=O)(=O)CCBr + C -> C=CS(=O)(=O)CCC + Br; broken C-Br in C=CS(=O)(=O)CCBr 68.5, C-H in C 104.7; formed C-C in C=CS(=O)(=O)CCC 89.3, Br-H in Br 87.2; ΔH 173.2 - 176.5 = -3.3 kcal/mol